**Isomers (calculated, isolated molecules, 298.15 K, ±1.1 kJ/mol)**

**C11H9F2NO4**

| isomer | enthalpy above the lowest of these (kJ/mol) |
| --- | --- |
| O=C1OC[C@@H](C(F)F)[C@H]1c1ccc([N+](=O)[O-])cc1 | 4.8 |
| O=C1OC[C@@H](C(F)F)[C@@H]1c1ccc([N+](=O)[O-])cc1 | 0.0 |

**C5H8N2O4**

| isomer | enthalpy above the lowest of these (kJ/mol) |
| --- | --- |
| NC(=O)C/C(CC(=O)O)=N/O | 5.2 |
| NC(=O)C/C(CC(=O)O)=N\O | 0.0 |

**C11H15NO2**

| isomer | enthalpy above the lowest of these (kJ/mol) |
| --- | --- |
| Nc1ccc([C@@H](O)/C=C\CCO)cc1 | 2.7 |
| Nc1ccc([C@@H](O)/C=C/CCO)cc1 | 0.0 |

**C12H20N6O2S**

| isomer | enthalpy above the lowest of these (kJ/mol) |
| --- | --- |
| O/N=C/[C@@H]1C[C@@]2(NO)NCC[C@@H]2C[C@@H]1CNc1nncs1 | 21.5 |
| O/N=C/[C@@H]1C[C@]2(NO)NCC[C@H]2C[C@H]1CNc1nncs1 | 15.9 |
| O/N=C\[C@@H]1C[C@@]2(NO)NCC[C@@H]2C[C@H]1CNc1nncs1 | 41.4 |
| O/N=C/[C@@H]1C[C@]2(NO)NCC[C@@H]2C[C@@H]1CNc1nncs1 | 0.0 |